**Conformers, calculated (gas phase, atoms numbered as in the SMILES, hydrogens last, ±0.004 eV)**

CN(CC(=O)O)C(=O)Cc1ccccc1

conformer: shape | relative energy (eV)
- 1: C1-N2-C3-C4 -95°; N2-C3-C4-O5 114°; C3-C4-O6-H21 1°; C1-N2-C7-O8 171°; N2-C7-C9-C10 79°; hydrogen bond O6-H···O8 1.75 Å | 0.000
- 2: C1-N2-C3-C4 -82°; N2-C3-C4-O5 3°; C3-C4-O6-H21 180°; C1-N2-C7-O8 166°; N2-C7-C9-C10 72° | 0.014
- 3: C1-N2-C3-C4 78°; N2-C3-C4-O5 -3°; C3-C4-O6-H21 -180°; C1-N2-C7-O8 -169°; N2-C7-C9-C10 73° | 0.029
- 4: C1-N2-C3-C4 77°; N2-C3-C4-O5 -2°; C3-C4-O6-H21 -179°; C1-N2-C7-O8 -169°; N2-C7-C9-C10 70° | 0.030

CCc1ncc(C(=O)O)cn1

- 1: C1-C2-C3-N4 89°; C5-C6-C7-O8 0°; C6-C7-O9-H18 -180° | 0.000
- 2: C1-C2-C3-N4 -95°; C5-C6-C7-O8 162°; C6-C7-O9-H18 -7° | 0.290
- 3: C1-C2-C3-N4 85°; C5-C6-C7-O8 160°; C6-C7-O9-H18 -7° | 0.292

C#Cc1c(N)c(C(C)(C)C)c2nnoc2c1Cc1cccnn1

- 1: C3-C4-N5-H25 19°; C4-C6-C7-C8 -176°; C15-C16-C17-C18 99°; C16-C17-C18-C19 -50° | 0.000
- 2: C3-C4-N5-H25 -153°; C4-C6-C7-C8 176°; C15-C16-C17-C18 106°; C16-C17-C18-C19 -38° | 0.002
- 3: C3-C4-N5-H25 -17°; C4-C6-C7-C8 117°; C15-C16-C17-C18 103°; C16-C17-C18-C19 -49° | 0.009
- 4: C3-C4-N5-H25 22°; C4-C6-C7-C8 -176°; C15-C16-C17-C18 103°; C16-C17-C18-C19 163° | 0.061
- 5: C3-C4-N5-H25 153°; C4-C6-C7-C8 -176°; C15-C16-C17-C18 -100°; C16-C17-C18-C19 -159° | 0.070

O=C(OCCl)OCC1CC1

- 1: O1-C2-O3-C4 4°; C2-O3-C4-Cl5 84°; O1-C2-O6-C7 -2°; C2-O6-C7-C8 -77°; O6-C7-C8-C9 -146° | 0.000
- 2: O1-C2-O3-C4 5°; C2-O3-C4-Cl5 84°; O1-C2-O6-C7 3°; C2-O6-C7-C8 94°; O6-C7-C8-C9 -84° | 0.000
- 3: O1-C2-O3-C4 6°; C2-O3-C4-Cl5 84°; O1-C2-O6-C7 1°; C2-O6-C7-C8 78°; O6-C7-C8-C9 145° | 0.004
- 4: O1-C2-O3-C4 5°; C2-O3-C4-Cl5 85°; O1-C2-O6-C7 0°; C2-O6-C7-C8 -178°; O6-C7-C8-C9 -80° | 0.015
- 5: O1-C2-O3-C4 -5°; C2-O3-C4-Cl5 -84°; O1-C2-O6-C7 -1°; C2-O6-C7-C8 178°; O6-C7-C8-C9 35° | 0.052